# Calculated geometry (gas phase, Å, at the energy minimum)

38
C12H18N4O3S
C -1.5746 -0.9862 2.5980
O 1.3616 1.7711 -1.8805
H 0.6385 -0.0622 -3.1571
H -0.5312 -1.3708 -3.3789
H 2.3197 -0.5377 0.5115
H -1.9407 1.1802 1.9788
C -1.7562 0.1868 1.5795
C 0.3537 -0.1135 -0.2598
H -2.5087 -0.0512 0.8291
H -2.4412 -1.5832 2.8664
H 2.6702 -0.5064 -1.8727
H -1.0588 -0.6395 3.4916
C -0.5638 -0.5076 -1.4243
O 0.5679 -2.2801 1.8689
C 1.5821 -1.0657 -0.0962
H 2.1984 -2.8937 0.8401
H -2.0974 4.7669 1.2827
N -1.6600 4.0411 0.7426
H 0.2671 3.7697 1.6468
H 0.6746 -3.0317 -0.0534
S 0.9969 1.5644 -0.5114
C 0.1838 -0.9351 -2.6814
C -0.3800 2.5879 -0.1386
H -1.1765 -2.1030 0.8210
H 2.9760 -2.1560 -1.3143
H -1.2504 0.3089 -1.6515
H -1.1662 -1.3525 -1.0872
C -0.5916 -1.5597 1.5750
H 0.3706 0.2815 1.8342
C 1.2548 -2.3973 0.6224
C -0.4390 3.4970 0.8855
C -0.3223 -0.1463 1.1040
C 2.1982 -1.4032 -1.4537
O 1.9452 1.8560 0.5290
N -1.5475 2.6226 -0.8395
N 1.1705 -1.9542 -2.3330
H 1.6044 -2.3041 -3.1759
N -2.3278 3.5068 -0.2975

Structure: O=S(=O)(c1c[nH]nn1)[C@@]12CCNC[C@@H]1CO[C@H]1CC[C@@H]12

38
C12H18N4O3S
N -1.8960 -3.8214 0.7860
H -1.0379 0.4744 1.9907
H 2.4540 2.7248 2.2838
H 0.2210 2.4071 3.0077
C 1.6936 0.8475 -1.8379
H -0.1638 -3.9264 -0.4760
H 2.0409 -0.1824 -1.9025
H 3.1555 2.2393 0.0863
H 1.1115 0.8855 2.9788
H 0.7819 2.1894 -0.5146
C -0.4620 -2.2632 0.9906
H -0.2696 -0.9631 -1.3845
S 0.9677 -1.2531 0.8282
H -0.9290 1.9078 0.9700
N 1.7628 2.4003 1.6213
C -0.6592 -0.0526 -0.9207
N -1.4831 -2.0324 1.8616
C -1.9284 0.3291 -2.5687
C -2.1922 -0.1011 -1.0895
H 2.4806 1.5093 -2.1971
C -0.6370 0.9706 -2.0352
H -0.9095 1.9595 -1.6465
C 1.3186 1.2432 -0.4074
N -2.3578 -2.9827 1.7326
C 0.7111 1.6847 2.3549
H -2.4335 -4.6378 0.5522
H -2.6956 0.6871 -0.5320
O 0.5735 1.0310 -2.7422
H -2.6531 0.9718 -3.0594
C -0.7162 -3.4120 0.2877
O 1.5706 -1.1227 2.1192
H -1.7074 -0.5385 -3.1880
C -0.3491 1.0959 1.4176
H -2.6919 -1.0495 -0.9116
O 1.7188 -1.8566 -0.2391
C 0.2590 0.3173 0.2472
C 2.4175 1.6045 0.5777
H 2.9335 0.7155 0.9584

Structure: O=S(=O)(c1c[nH]nn1)[C@@]12CCNC[C@H]1CO[C@H]1CC[C@@H]12

34
C10H16N4O2S2
H 0.0240 2.9287 -1.5436
S -2.4588 2.1919 0.9627
H -0.0973 1.9304 0.7730
C 2.3311 -4.0729 0.6243
H -1.7787 0.4835 -1.2983
H -3.1492 4.2328 0.0321
C -0.8877 1.0600 -1.0220
O -0.5046 -3.2340 1.0539
C 0.3492 0.2205 -1.3450
H -1.7840 -0.5993 1.0500
N 3.6750 -4.0462 0.5966
H -2.0314 4.1362 -2.1870
C -0.9532 1.3082 0.4842
H 1.7275 -4.8525 0.2004
H -0.8724 0.1928 2.3408
S 0.4176 -2.3327 1.6872
H -0.3384 -1.6367 -0.8440
O 0.3391 -2.0781 3.0904
H 0.3706 -0.0216 -2.4080
H 4.3136 -4.7153 0.2040
C -0.8961 0.0003 1.2688
C 2.0132 -2.9188 1.2884
H -0.7858 2.1311 -2.8798
C -2.1046 3.2302 -1.5811
N 4.1673 -2.9426 1.1913
N 0.4333 -1.0277 -0.5894
H 1.2545 -0.2355 1.1507
C 0.3512 -0.7653 0.8329
H -1.3967 4.2038 0.2158
N 3.1539 -2.2540 1.6171
C -0.8737 2.3621 -1.8157
H -3.0000 2.6939 -1.9013
H 1.2506 0.8024 -1.1292
C -2.2591 3.6243 -0.1203

Structure: O=S(=O)(c1c[nH]nn1)[C@@H]1C[C@@H]2SCCC[C@H]2CN1

34
C10H16N4O2S2
H -2.8759 2.4886 -0.9222
H -0.2772 -2.7023 -0.1444
C -0.4380 -1.6417 0.0629
C -1.7923 2.3845 -0.8324
C 0.4361 -0.7868 -0.8430
C 0.0803 0.6941 -0.7709
S 0.0753 -1.5437 1.8150
H -3.2449 0.1730 -0.0994
C -1.1069 3.2709 -1.8663
N -1.8287 -1.3362 -0.0866
O -0.9239 -2.2545 2.5573
N 3.5805 -3.1054 2.0524
N 2.8945 -4.1364 1.5233
O 0.4466 -0.2106 2.2114
H -2.3798 -1.9186 0.5303
H -1.4322 4.3049 -1.7310
H 3.1340 -1.0957 2.6555
H 4.5606 -3.2185 2.2441
H 1.4902 -0.9372 -0.6028
H -1.5250 2.7294 0.1722
C -1.4187 0.9115 -0.9599
C 1.5675 -2.4606 1.8235
H 0.8832 3.8435 -2.5099
H 0.7369 3.5619 -0.7752
H -1.6896 0.5516 -1.9580
H 0.3717 1.0887 0.2051
H 0.2786 -1.1428 -1.8635
S 1.0562 1.5508 -2.0339
H -1.9548 0.4588 1.0734
C 2.7971 -2.0307 2.2499
C 0.4093 3.2150 -1.7572
H -1.4040 2.9629 -2.8707
C -2.1720 0.0777 0.0671
N 1.6654 -3.7462 1.3840

Structure: O=S(=O)(c1c[nH]nn1)[C@@H]1C[C@H]2SCCC[C@@H]2CN1

24
C7H9N3O3S2
H -0.9412 -1.2124 2.2698
H -0.6032 1.9279 -0.6426
H -1.9272 -1.9816 -0.4331
O -2.4531 1.1427 -0.3163
C -1.0669 1.1781 -0.0084
O 1.1395 -0.1235 1.6658
N 2.0557 0.0319 -2.0395
H 4.3935 1.9761 -1.6467
O 1.1164 -2.1156 0.1808
C 2.0609 0.1498 -0.6833
C 3.0591 1.0085 -0.3036
C -1.7868 -1.1069 0.1951
H 3.3824 1.3621 0.6570
S 0.9563 -0.7081 0.3679
N 3.0041 0.7743 -2.5204
H -0.9049 1.4195 1.0445
C -0.6173 -0.2515 -0.3093
C -2.9472 -0.0751 0.1697
S -3.1719 -0.1938 1.9901
H -0.5003 -0.3907 -1.3852
H -2.1762 -2.4356 1.9062
C -1.8432 -1.4225 1.7041
H -3.8462 -0.3138 -0.3877
N 3.6179 1.3602 -1.4749

Structure: O=S(=O)(c1c[nH]nn1)[C@@H]1CO[C@@H]2SC[C@@H]21

24
C7H9N3O3S2
C 0.5475 0.9976 -0.8841
O 0.8711 0.7305 2.1538
H -4.0664 -1.8070 1.8538
N -3.2649 -0.1218 1.0438
O 1.0267 -1.7427 1.9537
N -2.0440 0.2952 0.9081
H 2.9537 -1.0870 -0.7565
C -0.5832 1.5454 -1.7592
H -1.0277 0.8155 -2.4323
C -1.9436 -1.6990 1.9022
H 1.4378 0.2654 -2.7162
H 0.8089 1.7936 -0.1856
H 0.5956 -1.2023 -0.7394
C 1.5675 1.0595 -1.9708
S 0.5346 -0.4823 1.4779
H -1.6627 -2.6203 2.3760
C -1.2066 -0.6470 1.4240
S 0.7162 2.5414 -2.6662
H -1.3406 2.1369 -1.2605
N -3.2094 -1.3229 1.6497
C 2.5293 -0.1587 -0.3803
O 2.7985 0.9126 -1.3215
H 3.0001 0.1076 0.5631
C 0.9617 -0.3101 -0.2331

Structure: O=S(=O)(c1c[nH]nn1)[C@@H]1CO[C@@H]2SC[C@H]21